Distorted molecules: calculated positions (Å) and forces (eV/Å, ±0.009); atoms in the order of the SMILES, hydrogens last

# O=[N+]([O-])c1ccc(-c2ccc([N+](=O)[O-])o2)cc1

Energy above the relaxed shape: 0.533 eV

atom  x (Å)   y (Å)   z (Å)   Fx (eV/Å)  Fy (eV/Å)  Fz (eV/Å)
O1    4.174   -2.896  0.590   0.044      0.044      0.127
N2    3.955   -1.811  1.107   -0.064     0.079      -0.153
O3    4.742   -1.212  1.842   -0.718     -0.171     -0.391
C4    2.641   -1.181  0.782   1.902      2.101      1.951
C5    1.777   -1.759  -0.031  -0.878     -3.951     -2.870
C6    0.560   -1.161  -0.377  1.262      -0.675     0.385
C7    0.278   0.046   0.154   -1.486     2.029      0.350
C8    -1.006  0.735   -0.174  1.803      -0.916     0.889
C9    -1.583  1.902   0.235   0.961      0.260      0.370
C10   -2.808  1.971   -0.412  -1.660     -0.744     -0.927
C11   -2.914  0.804   -1.143  0.225      0.747      0.566
N12   -3.983  0.315   -1.961  2.006      -1.576     0.113
O13   -4.954  1.002   -2.047  -1.618     1.131      -0.181
O14   -3.799  -0.780  -2.495  -0.183     0.335      0.090
O15   -1.809  0.037   -0.990  -0.892     0.304      -0.545
C16   1.196   0.663   1.025   -2.030     2.937      0.427
C17   2.366   0.100   1.322   2.119      -1.612     0.554
H18   2.039   -2.780  -0.500  -0.428     1.789      0.935
H19   -0.102  -1.659  -1.022  -0.704     -0.483     -0.714
H20   -1.164  2.637   0.907   -0.004     -0.173     -0.126
H21   -3.594  2.704   -0.335  0.152      0.048      -0.044
H22   0.943   1.684   1.478   0.363      -1.631     -0.789
H23   3.112   0.539   1.970   -0.171     0.125      -0.019

# C=CO[C@H](Br)/C=C\CC#N

Energy above the relaxed shape: 1.646 eV

atom  x (Å)   y (Å)   z (Å)   Fx (eV/Å)  Fy (eV/Å)  Fz (eV/Å)
C1    2.014   -0.866  2.255   -2.832     -2.283     -1.809
C2    1.085   -1.833  1.802   4.754      0.229      3.309
O3    0.009   -1.665  1.085   -1.460     1.337      -0.611
C4    -0.260  -0.333  0.627   -0.211     -1.908     0.322
Br5   -0.926  0.881   2.084   0.117      -0.476     -0.471
C6    -1.260  -0.611  -0.409  0.772      7.825      -4.542
C7    -1.558  0.308   -1.483  3.795      -0.511     4.179
C8    -0.718  1.642   -1.647  -0.267     -1.909     0.649
C9    0.007   1.697   -2.895  -4.333     -0.439     9.000
N10   0.385   1.730   -3.910  4.134      0.335      -9.919
H11   2.888   -1.229  2.740   0.334      -0.069     0.381
H12   1.891   0.174   2.015   0.164      0.172      0.142
H13   1.271   -2.911  2.143   -0.565     1.665      -0.847
H14   0.657   0.126   0.295   0.136      0.176      -0.084
H15   -1.874  -1.367  -0.386  -2.752     -4.222     0.789
H16   -2.313  0.168   -2.191  -0.990     -0.535     -0.848
H17   0.015   1.790   -0.863  -0.139     -0.204     0.395
H18   -1.380  2.469   -1.595  -0.655     0.818      -0.035

# C[C@H](Cl)CCOC(F)(F)F

Energy above the relaxed shape: 2.242 eV

atom  x (Å)   y (Å)   z (Å)   Fx (eV/Å)  Fy (eV/Å)  Fz (eV/Å)
C1    -0.322  2.677   0.929   -3.073     -6.213     3.217
C2    -0.451  1.350   0.023   1.680      0.475      3.885
Cl3   -1.918  1.299   -0.851  -0.989     -0.098     -0.542
C4    -0.188  0.128   0.943   -5.230     -0.308     0.084
C5    -0.268  -1.181  0.187   1.110      0.745      1.013
O6    0.895   -1.032  -0.628  0.454      -4.510     -3.176
C7    0.998   -2.257  -1.476  5.128      1.391      2.086
F8    1.345   -3.451  -0.775  -2.037     2.372      -0.579
F9    0.013   -2.354  -2.240  -2.873     -1.052     -0.729
F10   2.075   -2.165  -2.287  -0.329     0.950      0.734
H11   0.625   2.673   1.388   0.997      -0.071     0.785
H12   -1.228  2.621   1.746   2.331      0.587      -2.130
H13   -0.363  3.367   0.253   -0.738     4.819      -3.301
H14   0.384   1.306   -0.596  1.022      0.486      -1.773
H15   -1.098  0.133   1.660   1.721      -0.047     -0.476
H16   0.742   0.190   1.411   1.282      0.358      0.923
H17   -0.089  -2.058  0.791   -0.183     -0.107     0.635
H18   -1.196  -1.323  -0.334  -0.273     0.221      -0.654

# CC(C)(C)[C@H](Br)Cc1ccco1

Energy above the relaxed shape: 0.518 eV

atom  x (Å)   y (Å)   z (Å)   Fx (eV/Å)  Fy (eV/Å)  Fz (eV/Å)
C1    1.905   -0.367  1.494   -1.001     0.137      1.122
C2    1.678   0.476   0.229   0.234      -0.922     -0.474
C3    1.668   1.956   0.562   -1.285     -0.626     1.193
C4    2.857   0.157   -0.727  -0.430     3.994      1.479
C5    0.365   0.003   -0.424  -0.094     -1.003     0.224
Br6   0.063   0.829   -2.169  -0.018     0.057      -0.121
C7    -0.899  0.240   0.422   0.508      -0.023     0.412
C8    -2.105  -0.438  -0.090  -1.485     0.774      -0.976
C9    -3.363  0.003   -0.565  3.677      0.261      1.647
C10   -4.027  -1.133  -0.949  -2.175     -1.433     -1.055
C11   -3.192  -2.180  -0.736  -0.791     -2.091     -0.649
O12   -2.018  -1.799  -0.229  0.172      1.161      0.375
H13   1.176   -0.081  2.311   0.723      -0.416     -0.862
H14   2.887   -0.189  1.906   0.368      0.289      0.022
H15   1.858   -1.458  1.351   -0.256     0.396      -0.253
H16   0.866   2.187   1.316   0.725      -0.155     -0.662
H17   1.471   2.518   -0.322  0.028      0.610      -0.589
H18   2.607   2.216   1.006   0.576      0.359      0.133
H19   3.756   0.417   -0.170  0.222      -0.166     -0.193
H20   2.861   -0.811  -0.994  0.087      -3.468     -0.940
H21   2.805   0.793   -1.607  0.052      -0.064     -0.090
H22   0.465   -1.090  -0.656  -0.139     0.950      0.177
H23   -1.057  1.318   0.494   -0.218     -0.183     0.022
H24   -0.707  -0.144  1.441   0.043      0.214      -0.357
H25   -3.643  1.022   -0.599  -0.346     0.626      -0.041
H26   -5.052  -1.171  -1.361  0.928      -0.184     0.331
H27   -3.276  -3.263  -0.916  -0.108     0.905      0.126

# CC(C)C(=O)CC(=O)OC(F)(F)F

Energy above the relaxed shape: 0.764 eV

atom  x (Å)   y (Å)   z (Å)   Fx (eV/Å)  Fy (eV/Å)  Fz (eV/Å)
C1    -1.021  -2.132  0.248   -0.005     0.014      -0.003
C2    0.398   -1.799  -0.224  -0.007     0.003      -0.014
C3    0.720   -2.496  -1.536  0.026      0.005      -0.004
C4    0.509   -0.296  -0.363  0.008      -0.004     0.043
O5    0.349   0.283   -1.410  -0.007     0.002      -0.039
C6    0.826   0.471   0.916   0.055      -0.015     -0.002
C7    0.663   1.945   0.710   -0.269     -0.096     0.024
O8    1.526   2.751   0.576   0.076      0.050      -0.007
O9    -0.688  2.246   0.690   1.123      -0.676     0.140
C10   -1.056  3.539   0.425   8.570      -0.187     0.046
F11   -0.621  3.950   -0.749  0.949      0.244      -0.741
F12   -2.219  3.556   0.421   -11.434    0.200      -0.051
F13   -0.627  4.374   1.358   0.932      0.495      0.591
H14   -1.122  -3.206  0.389   0.002      -0.016     0.003
H15   -1.746  -1.816  -0.502  -0.002     0.000      -0.012
H16   -1.270  -1.644  1.189   0.002      0.002      0.014
H17   1.103   -2.113  0.552   0.003      -0.005     0.001
H18   0.022   -2.182  -2.310  -0.001     0.002      0.002
H19   0.645   -3.575  -1.414  -0.010     -0.011     0.002
H20   1.725   -2.255  -1.877  -0.011     0.000      0.003
H21   1.862   0.272   1.189   0.001      -0.012     0.003
H22   0.183   0.124   1.724   -0.001     0.005      -0.001

# CN(C)NC(=O)NCc1ccccc1

Energy above the relaxed shape: 7.247 eV

atom  x (Å)   y (Å)   z (Å)   Fx (eV/Å)  Fy (eV/Å)  Fz (eV/Å)
C1    1.563   3.431   -1.322  4.491      -4.047     -3.809
N2    0.993   2.066   -0.986  0.058      3.045      -0.615
C3    1.024   1.200   -2.144  -10.785    -0.976     6.739
N4    -0.325  2.469   -0.686  -4.673     -1.476     0.826
C5    -1.002  1.676   0.352   -0.099     -1.183     -0.236
O6    -2.243  1.506   0.393   2.719      1.065      -0.293
N7    -0.111  1.052   1.259   -0.619     1.819      -3.622
C8    -0.681  -0.030  2.022   7.739      -1.544     0.793
C9    -0.584  -1.443  1.352   4.782      2.695      5.121
C10   -1.521  -1.673  0.400   1.159      -3.147     -0.492
C11   -1.473  -2.892  -0.193  1.603      -4.430     -0.622
C12   -0.329  -3.969  0.262   -4.231     8.663      0.931
C13   0.581   -3.567  1.154   -3.756     6.792      0.469
C14   0.559   -2.232  1.859   -12.562    -4.359     -12.954
H15   1.186   3.826   -2.255  -0.685     0.099      -0.162
H16   2.751   3.319   -1.591  -2.628     0.018      0.817
H17   1.504   4.087   -0.576  -0.609     2.262      3.103
H18   0.474   0.137   -1.754  1.054      2.631      -0.893
H19   1.834   0.866   -2.302  11.212     -3.553     -2.829
H20   0.411   1.513   -2.871  -1.642     1.366      -3.155
H21   -1.130  2.548   -1.461  2.715      -0.212     1.500
H22   0.830   0.995   0.789   -1.235     -0.179     1.068
H23   0.080   0.106   2.933   -2.153     -1.331     -1.141
H24   -1.592  0.218   2.261   -4.862     1.283      1.464
H25   -2.205  -0.944  0.201   -1.835     1.696      -0.634
H26   -2.230  -3.254  -0.972  1.285      0.631      1.212
H27   -0.253  -4.735  -0.302  0.308      -5.533     -3.344
H28   1.238   -4.102  1.563   5.399      -4.992     2.336
H29   1.175   -2.067  2.479   7.852      2.897      8.421

# C[Si](C)(C)C/C(O)=C\c1ccc(Cl)cc1

Energy above the relaxed shape: 8.051 eV

atom  x (Å)   y (Å)   z (Å)   Fx (eV/Å)  Fy (eV/Å)  Fz (eV/Å)
C1    2.610   -0.013  -0.613  -14.827    3.011      9.379
Si2   1.489   -1.365  -1.167  0.322      -0.283     5.659
C3    1.108   -1.090  -2.777  -0.560     -2.185     -8.028
C4    2.542   -2.794  -0.755  -7.665     -3.488     2.931
C5    -0.226  -1.447  -0.121  1.721      3.490      -2.815
C6    0.006   -1.101  1.288   -5.960     7.290      -0.693
O7    0.618   -2.039  1.869   2.754      -2.276     5.901
C8    -0.665  0.067   1.988   2.310      -3.323     -11.175
C9    -1.344  1.256   1.262   1.312      -6.300     8.390
C10   -1.073  1.694   0.079   -0.423     2.565      -5.295
C11   -1.947  2.638   -0.496  -0.319     -1.227     4.771
C12   -2.932  3.193   0.328   0.610      -0.952     1.721
Cl13  -3.882  4.475   -0.166  -1.061     1.459      -1.142
C14   -3.130  2.824   1.677   3.691      -4.186     -0.890
C15   -2.272  1.655   2.191   -4.386     6.667      -3.865
H16   2.605   0.046   0.748   0.382      -0.544     -4.042
H17   1.982   1.056   -0.713  1.846      -2.440     -0.182
H18   3.422   0.047   -0.942  12.359     0.975      -4.835
H19   0.491   -0.229  -3.048  0.295      -0.034     0.123
H20   0.541   -2.039  -3.256  0.840      1.949      1.185
H21   2.063   -1.143  -3.493  -1.786     0.581      1.571
H22   3.282   -3.000  -1.317  6.273      -0.603     -3.142
H23   2.523   -3.015  0.334   0.922      0.568      -0.694
H24   1.973   -3.842  -1.091  0.475      2.306      0.663
H25   -0.537  -2.412  -0.234  -0.804     -2.825     -0.019
H26   -0.930  -0.823  -0.795  0.915      -0.586     1.775
H27   0.749   -1.773  2.877   -0.312     -0.969     -3.030
H28   -0.493  -0.015  2.912   0.874      0.354      7.444
H29   -0.255  1.354   -0.531  0.156      -0.243     0.186
H30   -1.733  3.045   -1.368  0.630      1.675      -4.025
H31   -3.917  3.198   2.240   -1.169     0.829      0.892
H32   -2.650  1.349   3.113   0.582      -1.257     1.282